# Conformers (calculated, isolated molecules, atoms numbered as in the SMILES, hydrogens last, ±0.1 kcal/mol)

## CC(C)(C)[C@]1(Sc2cnnc(CO)c2)CCCN[C@@H]([N+](=O)[O-])C1

| conformer | shape | relative energy (kcal/mol) |
| --- | --- | --- |
| 1 | C1-C2-C5-S6 47°; C2-C5-S6-C7 78°; C5-S6-C7-C8 -113°; N10-C11-C12-O13 1°; C11-C12-O13-H36 -2°; hydrogen bond O13-H···N10 1.99 Å | 0.00 |
| 2 | C1-C2-C5-S6 -168°; C2-C5-S6-C7 -164°; C5-S6-C7-C8 -92°; N10-C11-C12-O13 -164°; C11-C12-O13-H36 77° | 1.34 |
| 3 | C1-C2-C5-S6 -160°; C2-C5-S6-C7 -61°; C5-S6-C7-C8 -67°; N10-C11-C12-O13 3°; C11-C12-O13-H36 -4°; hydrogen bond O13-H···N10 1.99 Å | 1.87 |

## CC(C)(C)[C@]1([N+](=O)[O-])CCNC1

| conformer | shape | relative energy (kcal/mol) |
| --- | --- | --- |
| 1 | C1-C2-C5-N6 -72°; C2-C5-N6-O7 82° | 0.00 |
| 2 | C1-C2-C5-N6 -54°; C2-C5-N6-O7 -87° | 0.33 |
| 3 | C1-C2-C5-N6 -173°; C2-C5-N6-O7 89° | 0.41 |

## CC(C)(C)[C@]1([Si](C)(C)C)C[C@H](C(N)=O)CCON1

| conformer | shape | relative energy (kcal/mol) |
| --- | --- | --- |
| 1 | C1-C2-C5-Si6 75°; C2-C5-Si6-C7 80°; C10-C11-C12-N13 128°; C11-C12-N13-H40 -179° | 0.00 |
| 2 | C1-C2-C5-Si6 -45°; C2-C5-Si6-C7 78°; C10-C11-C12-N13 -61°; C11-C12-N13-H40 175° | 1.11 |

## CC(C)(C)C1([Si](C)(C)C)CCCC1

| conformer | shape | relative energy (kcal/mol) |
| --- | --- | --- |
| 1 | C1-C2-C5-Si6 49°; C2-C5-Si6-C7 -74° | 0.00 |
| 2 | C1-C2-C5-Si6 49°; C2-C5-Si6-C7 34° | 2.89 |

## CC(C)(C)[C@]12C[C@H](OC(F)(F)F)C[C@]1(Cl)CCN2

| conformer | shape | relative energy (kcal/mol) |
| --- | --- | --- |
| 1 | C1-C2-C5-C6 -172°; C6-C7-O8-C9 92°; C7-O8-C9-F10 65° | 0.00 |
| 2 | C1-C2-C5-C6 -58°; C6-C7-O8-C9 156°; C7-O8-C9-F10 177° | 0.07 |

## CC(C)(C)[C@]12C[C@H](OC(F)(F)F)C[C@@]1(Cl)CCN2

| conformer | shape | relative energy (kcal/mol) |
| --- | --- | --- |
| 1 | C1-C2-C5-C6 174°; C6-C7-O8-C9 95°; C7-O8-C9-F10 -57° | 0.00 |
| 2 | C1-C2-C5-C6 64°; C6-C7-O8-C9 153°; C7-O8-C9-F10 178° | 0.38 |
| 3 | C1-C2-C5-C6 64°; C6-C7-O8-C9 92°; C7-O8-C9-F10 -177° | 0.52 |
| 4 | C1-C2-C5-C6 48°; C6-C7-O8-C9 157°; C7-O8-C9-F10 58° | 0.80 |
| 5 | C1-C2-C5-C6 176°; C6-C7-O8-C9 152°; C7-O8-C9-F10 -64° | 1.90 |